Electron affinities of radicals, calculated (isolated molecules, 298.15 K, machine-learned potential, ±0.5 kcal/mol)

radical	anion	electron affinity (kcal/mol)
C=CC1CCNC2SCCC[N]CC12	C=CC1CCNC2SCCC[N-]CC12	19.4
CSCC=Cc1cccc(C[NH])c1	CSCC=Cc1cccc(C[NH-])c1	27.2
CC([CH]C(=O)O)CC1CC1	CC([CH-]C(=O)O)CC1CC1	40.9
[CH2]C(=O)C1CCCCC1Cl	[CH2-]C(=O)C1CCCCC1Cl	49.8
CC(CC([O])=O)CC1CC1	CC(CC(=O)[O-])CC1CC1	78.8